**Effects of one substituent (calculated, gas phase, 298.15 K, ±2 kJ/mol)**

**Addition of bromine to the C=C bond with BrBr**

substituent                molecule                       product                             reaction enthalpy (kJ/mol)
2-hydroxyethyl             OCCC1C=CC1                     OCCC1CC(Br)C1Br                     -155
benzyl                     C1=CC(Cc2ccccc2)C1             BrC1CC(Cc2ccccc2)C1Br               -152
cyclobutyl                 C1=CC(C2CCC2)C1                BrC1CC(C2CCC2)C1Br                  -151
4-aminophenyl              Nc1ccc(C2C=CC2)cc1             Nc1ccc(C2CC(Br)C2Br)cc1             -151
tert-butyl                 CC(C)(C)C1C=CC1                CC(C)(C)C1CC(Br)C1Br                -151
4-methoxyphenyl            COc1ccc(C2C=CC2)cc1            COc1ccc(C2CC(Br)C2Br)cc1            -150
4-methylphenyl             Cc1ccc(C2C=CC2)cc1             Cc1ccc(C2CC(Br)C2Br)cc1             -149
2-furyl                    C1=CC(c2ccco2)C1               BrC1CC(c2ccco2)C1Br                 -149
phenyl                     C1=CC(c2ccccc2)C1              BrC1CC(c2ccccc2)C1Br                -148
methoxymethyl              COCC1C=CC1                     COCC1CC(Br)C1Br                     -148
2-thienyl                  C1=CC(c2cccs2)C1               BrC1CC(c2cccs2)C1Br                 -147
4-fluorophenyl             Fc1ccc(C2C=CC2)cc1             Fc1ccc(C2CC(Br)C2Br)cc1             -147
carbamoyl                  NC(=O)C1C=CC1                  NC(=O)C1CC(Br)C1Br                  -147
amino                      NC1C=CC1                       NC1CC(Br)C1Br                       -147
acetyl                     CC(=O)C1C=CC1                  CC(=O)C1CC(Br)C1Br                  -147
4-chlorophenyl             Clc1ccc(C2C=CC2)cc1            Clc1ccc(C2CC(Br)C2Br)cc1            -146
methylthio                 CSC1C=CC1                      CSC1CC(Br)C1Br                      -145
2-oxopropyl                CC(=O)CC1C=CC1                 CC(=O)CC1CC(Br)C1Br                 -145
4-(trifluoromethyl)phenyl  FC(F)(F)c1ccc(C2C=CC2)cc1      FC(F)(F)c1ccc(C2CC(Br)C2Br)cc1      -145
4-pyridyl                  C1=CC(c2ccncc2)C1              BrC1CC(c2ccncc2)C1Br                -145
carboxymethyl              O=C(O)CC1C=CC1                 O=C(O)CC1CC(Br)C1Br                 -145
dihydroxyboryl             OB(O)C1C=CC1                   OB(O)C1CC(Br)C1Br                   -145
ethynyl                    C#CC1C=CC1                     C#CC1CC(Br)C1Br                     -144
acetoxy                    CC(=O)OC1C=CC1                 CC(=O)OC1CC(Br)C1Br                 -144
chloromethyl               ClCC1C=CC1                     ClCC1CC(Br)C1Br                     -144
carboxy                    O=C(O)C1C=CC1                  O=C(O)C1CC(Br)C1Br                  -143
4-nitrophenyl              O=[N+]([O-])c1ccc(C2C=CC2)cc1  O=[N+]([O-])c1ccc(C2CC(Br)C2Br)cc1  -143
methylsulfonyl             CS(=O)(=O)C1C=CC1              CS(=O)(=O)C1CC(Br)C1Br              -143
hydroxy                    OC1C=CC1                       OC1CC(Br)C1Br                       -143
silyl                      [SiH3]C1C=CC1                  [SiH3]C1CC(Br)C1Br                  -143
acetamido                  CC(=O)NC1C=CC1                 CC(=O)NC1CC(Br)C1Br                 -143
mercapto                   SC1C=CC1                       SC1CC(Br)C1Br                       -142
methoxy                    COC1C=CC1                      COC1CC(Br)C1Br                      -141
difluoromethyl             FC(F)C1C=CC1                   FC(F)C1CC(Br)C1Br                   -140
formyl                     O=CC1C=CC1                     O=CC1CC(Br)C1Br                     -140
chloro                     ClC1C=CC1                      ClC1CC(Br)C1Br                      -139
trifluoromethoxy           FC(F)(F)OC1C=CC1               FC(F)(F)OC1CC(Br)C1Br               -138
trifluoromethyl            FC(F)(F)C1C=CC1                FC(F)(F)C1CC(Br)C1Br                -137
nitro                      O=[N+]([O-])C1C=CC1            O=[N+]([O-])C1CC(Br)C1Br            -136
bromo                      BrC1C=CC1                      BrC1CC(Br)C1Br                      -130

**Bond dissociation enthalpy**

substituent     molecule                     product                            bond dissociation enthalpy (kJ/mol)
4-chlorophenyl  N#CC(CC(F)(F)F)c1ccc(Cl)cc1  [C]#N + FC(F)(F)C[CH]c1ccc(Cl)cc1  435
amino           N#CC(N)CC(F)(F)F             [C]#N + N[CH]CC(F)(F)F             452
cyanomethyl     N#CCC(C#N)CC(F)(F)F          N#CC[CH]CC(F)(F)F + [C]#N          480
difluoromethyl  N#CC(CC(F)(F)F)C(F)F         [C]#N + FC(F)[CH]CC(F)(F)F         482
cyclobutyl      N#CC(CC(F)(F)F)C1CCC1        [C]#N + FC(F)(F)C[CH]C1CCC1        489
H               N#CCCC(F)(F)F                [C]#N + [CH2]CC(F)(F)F             500